Computed forces (±0.009 eV/Å), one bond to hydrogen stretched or pressed. Atoms in the order of the SMILES, hydrogens last

molecule                      bond     relaxed length (Å)  length (Å)  force on H, away from its neighbour (eV/Å)  energy above the relaxed shape (eV)
O=C(O)Cc1ccc(-c2cccs2)s1      C10–H20  1.08                1.19        -2.82                                       0.17
S[C@H]1C=CC2=CC=C[C@@H]21     C3–H12   1.09                0.95        6.68                                        0.38
S[C@H]1C[C@@H]1/C=C/c1ccccc1  C11–H23  1.08                1.29        -4.18                                       0.55